Calculated deprotonation enthalpies of O=C(OCS)c1cccc(S)c1 (gas phase, 298.15 K, machine-learned potential, ±0.5 kcal/mol)

ion formed: atom; deprotonation enthalpy (kcal/mol)
O=C(OCS)c1cccc([S-])c1: S; 332.9
O=C(OC[S-])c1cccc(S)c1: S; 341.9